## Geometry, computed (isolated molecules, Å, at the energy minimum)

15
C4H6BrNO3
H 0.1727 1.0542 0.9617
Br 2.1968 2.2010 -0.9494
C -0.9322 -0.4984 -0.0502
O -0.7210 -1.3812 -0.8508
H 0.9569 0.2758 -1.9061
H -2.6169 0.3380 0.9744
C -0.0882 0.7652 -0.0544
H -1.5566 -0.6479 1.9695
C -2.0168 -0.5716 0.9836
C 1.1509 0.5824 -0.8866
O 1.9327 -0.7283 0.8826
H -0.6795 1.5761 -0.4846
O 2.8040 -1.0331 -1.0835
H -2.6421 -1.4398 0.8036
N 2.0394 -0.4925 -0.3099

Structure: CC(=O)C[C@@H](Br)[N+](=O)[O-]

23
C10H10BrClO
H 0.4890 -2.7266 -2.5508
C -2.7680 1.2491 1.2528
H 1.8097 -0.1833 1.4766
C 0.6977 1.4169 -0.4397
H -2.5237 0.3934 1.8842
C 1.3177 -2.8134 -0.5786
C -1.7419 1.3471 0.1584
Cl 1.5549 -4.5269 -0.6331
C 1.4994 -0.7377 0.6006
H -0.1124 1.4035 1.5652
Br 2.3548 2.3836 -0.0169
C 1.6857 -2.1116 0.5636
H -2.7395 2.1362 1.8857
C 0.5885 -0.7848 -1.6218
H 0.1450 -0.2715 -2.4636
H 0.4139 1.7802 -1.4215
C 0.7699 -2.1631 -1.6738
C -0.3566 1.8061 0.5808
H 2.1179 -2.6369 1.4022
H -3.7579 1.1168 0.8280
C 0.9510 -0.0612 -0.4896
H -0.3982 2.8928 0.6886
O -1.9967 1.0912 -0.9973

Structure: CC(=O)C[C@@H](Br)c1ccc(Cl)cc1